**Vibrations, calculated (isolated molecules, harmonic)**

C=C(C)/C=C/C(=C)CC(=O)O, C9H12O2

Frequencies (harmonic, cm-1): 29, 54, 66, 119, 132, 168, 219, 225, 261, 348, 405, 432, 464, 509, 534, 556, 576, 635, 691, 730, 736, 863, 883, 899, 909, 914, 920, 964, 999, 1001, 1017, 1046, 1068, 1161, 1240, 1291, 1308, 1337, 1351, 1364, 1386, 1414, 1444, 1456, 1478, 1491, 1506, 1639, 1673, 1683, 1811, 3035, 3070, 3097, 3130, 3133, 3146, 3149, 3160, 3167, 3238, 3242, 3771
Zero-point energy: 119.7 kcal/mol
Entropy at 298.15 K (vibrations below 60 cm^-1 counted as 60): 451.4 J/(mol K)
Rotational constants (GHz): 1.556, 0.673, 0.520

Nc1nccnc1S(=O)(=O)[C@@H]1CCC[C@@H]2S[C@@H]2CC1, C12H17N3O2S2

Frequencies (harmonic, cm-1): 23, 34, 48, 78, 112, 156, 167, 192, 206, 210, 223, 258, 276, 297, 320, 332, 349, 373, 385, 399, 431, 456, 490, 503, 524, 537, 578, 588, 605, 628, 658, 702, 703, 757, 799, 805, 820, 859, 868, 888, 908, 925, 962, 984, 1003, 1025, 1029, 1034, 1046, 1066, 1098, 1108, 1129, 1142, 1152, 1163, 1175, 1218, 1225, 1232, 1243, 1253, 1258, 1289, 1300, 1326, 1341, 1355, 1364, 1367, 1382, 1392, 1401, 1407, 1434, 1458, 1485, 1493, 1494, 1502, 1504, 1516, 1576, 1600, 1651, 3027, 3038, 3048, 3048, 3066, 3075, 3078, 3084, 3092, 3100, 3114, 3128, 3138, 3181, 3208, 3560, 3712
Zero-point energy: 183.5 kcal/mol
Entropy at 298.15 K (vibrations below 60 cm^-1 counted as 60): 554.3 J/(mol K)
Rotational constants (GHz): 0.644, 0.195, 0.170

Nc1nccnc1S(=O)(=O)[C@@H]1CCC[C@H]2S[C@@H]2CC1, C12H17N3O2S2

Frequencies (harmonic, cm-1): 22, 32, 66, 80, 115, 139, 156, 198, 207, 228, 240, 255, 282, 291, 310, 325, 328, 342, 383, 399, 417, 454, 471, 498, 504, 558, 578, 592, 611, 653, 671, 678, 712, 736, 766, 799, 824, 861, 864, 880, 908, 910, 956, 984, 990, 1005, 1028, 1053, 1074, 1081, 1106, 1121, 1135, 1144, 1148, 1162, 1187, 1208, 1229, 1234, 1257, 1261, 1269, 1285, 1312, 1338, 1344, 1357, 1363, 1370, 1389, 1397, 1400, 1410, 1457, 1464, 1477, 1486, 1496, 1498, 1502, 1504, 1576, 1598, 1649, 3024, 3035, 3037, 3049, 3053, 3054, 3073, 3086, 3096, 3102, 3106, 3122, 3172, 3181, 3211, 3571, 3722
Zero-point energy: 183.5 kcal/mol
Entropy at 298.15 K (vibrations below 60 cm^-1 counted as 60): 554.3 J/(mol K)
Rotational constants (GHz): 0.645, 0.208, 0.192

Nc1nccnc1S(=O)(=O)[C@@H]1CCC[C@H]2S[C@H]2CC1, C12H17N3O2S2

Frequencies (harmonic, cm-1): 24, 37, 46, 77, 113, 160, 168, 183, 192, 210, 229, 254, 282, 306, 322, 334, 356, 363, 380, 398, 440, 459, 489, 502, 522, 538, 578, 589, 607, 629, 660, 700, 703, 749, 800, 806, 824, 859, 860, 889, 901, 909, 984, 994, 997, 1026, 1033, 1041, 1045, 1057, 1092, 1108, 1122, 1141, 1153, 1161, 1165, 1216, 1220, 1231, 1245, 1254, 1257, 1283, 1314, 1329, 1333, 1350, 1363, 1369, 1383, 1393, 1400, 1411, 1434, 1458, 1484, 1492, 1495, 1503, 1506, 1513, 1576, 1600, 1651, 3033, 3042, 3047, 3053, 3061, 3073, 3076, 3090, 3095, 3099, 3107, 3126, 3138, 3182, 3209, 3561, 3714
Zero-point energy: 183.5 kcal/mol
Entropy at 298.15 K (vibrations below 60 cm^-1 counted as 60): 554.6 J/(mol K)
Rotational constants (GHz): 0.686, 0.184, 0.162